**Calculated interaction energies (gas phase, molecules kept rigid in the shapes that they have in contact, zero with the same shapes far apart, machine-learned potential, ±0.4 kJ/mol)**

cyclopentadiene (C1=CCC=C1) and 2-pyridone (O=c1cccc[nH]1), C···H

{"distance_angstrom": 1.99, "interaction_energy_kj_per_mol": -16}
{"distance_angstrom": 2.19, "interaction_energy_kj_per_mol": -27}
{"distance_angstrom": 2.39, "interaction_energy_kj_per_mol": -29}
{"distance_angstrom": 2.59, "interaction_energy_kj_per_mol": -28}
{"distance_angstrom": 2.79, "interaction_energy_kj_per_mol": -25}
{"distance_angstrom": 3.09, "interaction_energy_kj_per_mol": -19}
{"distance_angstrom": 3.39, "interaction_energy_kj_per_mol": -15}
{"distance_angstrom": 3.89, "interaction_energy_kj_per_mol": -9}
{"distance_angstrom": 4.39, "interaction_energy_kj_per_mol": -6}
{"distance_angstrom": 5.39, "interaction_energy_kj_per_mol": -2}
{"distance_angstrom": 6.39, "interaction_energy_kj_per_mol": -1}
{"distance_angstrom": 8.39, "interaction_energy_kj_per_mol": 0}

C/N=C(/C)Cl and methylamine (CN), N···N

{"distance_angstrom": 2.80, "interaction_energy_kj_per_mol": -9}
{"distance_angstrom": 3.00, "interaction_energy_kj_per_mol": -17}
{"distance_angstrom": 3.20, "interaction_energy_kj_per_mol": -19}
{"distance_angstrom": 3.40, "interaction_energy_kj_per_mol": -18}
{"distance_angstrom": 3.60, "interaction_energy_kj_per_mol": -16}
{"distance_angstrom": 3.90, "interaction_energy_kj_per_mol": -12}
{"distance_angstrom": 4.20, "interaction_energy_kj_per_mol": -9}
{"distance_angstrom": 4.70, "interaction_energy_kj_per_mol": -5}
{"distance_angstrom": 5.20, "interaction_energy_kj_per_mol": -3}
{"distance_angstrom": 6.20, "interaction_energy_kj_per_mol": -1}
{"distance_angstrom": 7.20, "interaction_energy_kj_per_mol": -1}
{"distance_angstrom": 9.20, "interaction_energy_kj_per_mol": 0}